## Calculated conformers (isolated molecules, atoms numbered as in the SMILES, hydrogens last, ±0.1 kcal/mol)

### CC(=O)[C@H](Cc1ccc(C(F)(F)F)cc1)N=O

| conformer | shape | energy above the lowest (kcal/mol) |
| --- | --- | --- |
| 1 | C1-C2-C4-C5 -162°; C2-C4-C5-C6 74°; C4-C5-C6-C7 -97°; C8-C9-C10-F11 -50°; C2-C4-N16-O17 120° | 0.00 |
| 2 | C1-C2-C4-C5 -157°; C2-C4-C5-C6 75°; C4-C5-C6-C7 -93°; C8-C9-C10-F11 -35°; C2-C4-N16-O17 -92° | 0.58 |
| 3 | C1-C2-C4-C5 107°; C2-C4-C5-C6 -52°; C4-C5-C6-C7 93°; C8-C9-C10-F11 -150°; C2-C4-N16-O17 -127° | 1.06 |
| 4 | C1-C2-C4-C5 107°; C2-C4-C5-C6 -53°; C4-C5-C6-C7 -86°; C8-C9-C10-F11 -160°; C2-C4-N16-O17 -124° | 1.06 |
| 5 | C1-C2-C4-C5 -165°; C2-C4-C5-C6 175°; C4-C5-C6-C7 86°; C8-C9-C10-F11 -43°; C2-C4-N16-O17 -94° | 1.21 |

### Nc1ccc(-c2ccc(C(=O)O)s2)cc1

| conformer | shape | energy above the lowest (kcal/mol) |
| --- | --- | --- |
| 1 | H16-N1-C2-C3 -27°; C4-C5-C6-C7 27°; C8-C9-C10-O11 180°; C9-C10-O12-H22 180° | 0.00 |
| 2 | H16-N1-C2-C3 27°; C4-C5-C6-C7 -27°; C8-C9-C10-O11 0°; C9-C10-O12-H22 -180° | 0.05 |
| 3 | H16-N1-C2-C3 -157°; C4-C5-C6-C7 -152°; C8-C9-C10-O11 176°; C9-C10-O12-H22 -2° | 5.28 |
| 4 | H16-N1-C2-C3 158°; C4-C5-C6-C7 151°; C8-C9-C10-O11 -5°; C9-C10-O12-H22 -3° | 5.79 |